Calculated positions (Å) and forces (eV/Å, ±0.009), a distorted molecule. Atoms in the order of the SMILES, hydrogens last

## C=CC[C@@](O)(CC(=O)OC)OC

Energy above the relaxed shape: 2.02 eV

atom x y z Fx Fy Fz
C1 2.70 -2.54 -0.23 -0.35 0.11 -0.47
C2 1.49 -2.12 0.13 0.70 -0.21 3.24
C3 0.29 -1.76 -0.54 2.94 -0.40 -9.37
C4 -0.22 -0.40 -0.64 -1.34 1.48 2.02
O5 -1.05 -0.19 -1.75 0.46 -0.66 0.03
C6 -1.01 -0.31 0.66 -0.75 1.08 0.29
C7 -1.65 1.04 0.82 -0.08 -0.05 0.18
O8 -2.21 1.64 -0.06 0.02 -0.01 -0.04
O9 -1.55 1.50 2.07 -0.01 0.07 0.03
C10 -2.16 2.78 2.28 0.01 0.02 0.01
O11 0.75 0.62 -0.51 0.06 -0.29 -0.11
C12 1.61 0.78 -1.63 0.09 -0.08 -0.07
H13 3.45 -2.79 0.51 -0.11 0.05 0.03
H14 2.97 -2.65 -1.27 -0.04 0.00 -0.05
H15 1.26 -2.03 1.18 0.85 -0.20 0.69
H16 0.78 -1.83 -1.87 -1.21 0.02 2.85
H17 -0.41 -2.51 -0.78 -1.35 -1.02 0.65
H18 -1.60 0.58 -1.54 0.05 -0.02 0.13
H19 -0.36 -0.51 1.52 0.04 0.01 0.00
H20 -1.81 -1.06 0.64 0.02 0.04 -0.04
H21 -2.02 2.99 3.34 0.01 0.01 0.00
H22 -3.21 2.74 2.03 -0.01 0.00 0.00
H23 -1.67 3.53 1.67 -0.01 0.00 0.01
H24 1.04 0.82 -2.56 0.01 -0.01 0.01
H25 2.13 1.72 -1.48 -0.01 0.03 0.03
H26 2.34 -0.03 -1.68 -0.02 0.02 -0.02